# Conformers (calculated, gas phase, atoms numbered as in the SMILES, hydrogens last, from a machine-learned potential, ±0.4 kJ/mol)

## FC(F)(F)[C@H]1CCCC[C@H]2CCC[C@@H]21

conformer	shape	ΔE (kJ/mol)
1	F1-C2-C5-C6 -64°	0.00
2	F1-C2-C5-C6 -74°	2.13
3	F1-C2-C5-C6 55°	3.05

## FC(F)(F)[C@H]1CCCCCO1

conformer	shape	ΔE (kJ/mol)
1	F1-C2-C5-C6 -59°	0.00
2	F1-C2-C5-C6 60°	8.58
3	F1-C2-C5-C6 58°	12.12
4	F1-C2-C5-C6 -47°	17.10

## FC(F)(F)[C@H]1CCCCCS1

conformer	shape	ΔE (kJ/mol)
1	F1-C2-C5-C6 -66°	0.00
2	F1-C2-C5-C6 170°	2.42
3	F1-C2-C5-C6 -61°	10.23
4	F1-C2-C5-C6 172°	16.78

## FC(F)(F)[C@H]1CCCNC1

conformer	shape	ΔE (kJ/mol)
1	F1-C2-C5-C6 -61°; C2 on C5 equatorial	0.00
2	F1-C2-C5-C6 179°; C2 on C5 equatorial	3.31
3	F1-C2-C5-C6 55°	30.10

## FC(F)(F)[C@H]1CCCNCC1

conformer	shape	ΔE (kJ/mol)
1	F1-C2-C5-C6 -58°	0.00
2	F1-C2-C5-C6 177°	6.26
3	F1-C2-C5-C6 173°	11.60
4	F1-C2-C5-C6 -65°	17.13

## FC(F)(F)[C@H]1CCCNC[C@H]2CCCCC[C@@H]21

conformer	shape	ΔE (kJ/mol)
1	F1-C2-C5-C6 -74°	0.00
2	F1-C2-C5-C6 -178°	2.37
3	F1-C2-C5-C6 52°	8.14
4	F1-C2-C5-C6 55°	15.21
5	F1-C2-C5-C6 56°	18.67